Bond dissociation enthalpy by substituent (calculated, isolated molecules, 298.15 K, from a machine-learned potential, ±2 kJ/mol):

substituent,molecule,product,bond dissociation enthalpy (kJ/mol)
amino,CN(CC1CC1)C(=O)CN,CN(CC1CC1)C(=O)[CH]N + [H],341
vinyl,C=CCC(=O)N(C)CC1CC1,C=C[CH]C(=O)N(C)CC1CC1 + [H],347
mercapto,CN(CC1CC1)C(=O)CS,CN(CC1CC1)C(=O)[CH]S + [H],353
dimethylamino,CN(C)CC(=O)N(C)CC1CC1,CN(C)[CH]C(=O)N(C)CC1CC1 + [H],354
acetamido,CC(=O)NCC(=O)N(C)CC1CC1,CC(=O)N[CH]C(=O)N(C)CC1CC1 + [H],355
hydroxy,CN(CC1CC1)C(=O)CO,CN(CC1CC1)C(=O)[CH]O + [H],356
phenyl,CN(CC1CC1)C(=O)Cc1ccccc1,CN(CC1CC1)C(=O)[CH]c1ccccc1 + [H],365
ethynyl,C#CCC(=O)N(C)CC1CC1,C#C[CH]C(=O)N(C)CC1CC1 + [H],367
methylthio,CSCC(=O)N(C)CC1CC1,CS[CH]C(=O)N(C)CC1CC1 + [H],370
methoxy,COCC(=O)N(C)CC1CC1,CO[CH]C(=O)N(C)CC1CC1 + [H],376
cyclopropyl,CN(CC1CC1)C(=O)CC1CC1,CN(CC1CC1)C(=O)[CH]C1CC1 + [H],380
formyl,CN(CC1CC1)C(=O)CC=O,CN(CC1CC1)C(=O)[CH]C=O + [H],382
cyano,CN(CC1CC1)C(=O)CC#N,CN(CC1CC1)C(=O)[CH]C#N + [H],387
carboxy,CN(CC1CC1)C(=O)CC(=O)O,CN(CC1CC1)C(=O)[CH]C(=O)O + [H],389
carbamoyl,CN(CC1CC1)C(=O)CC(N)=O,CN(CC1CC1)C(=O)[CH]C(N)=O + [H],390
acetoxy,CC(=O)OCC(=O)N(C)CC1CC1,CC(=O)O[CH]C(=O)N(C)CC1CC1 + [H],392
acetyl,CC(=O)CC(=O)N(C)CC1CC1,CC(=O)[CH]C(=O)N(C)CC1CC1 + [H],393
chloro,CN(CC1CC1)C(=O)CCl,CN(CC1CC1)C(=O)[CH]Cl + [H],393
methyl,CCC(=O)N(C)CC1CC1,C[CH]C(=O)N(C)CC1CC1 + [H],394
methoxycarbonyl,COC(=O)CC(=O)N(C)CC1CC1,COC(=O)[CH]C(=O)N(C)CC1CC1 + [H],396
isopropyl,CC(C)CC(=O)N(C)CC1CC1,CC(C)[CH]C(=O)N(C)CC1CC1 + [H],396
ethyl,CCCC(=O)N(C)CC1CC1,CC[CH]C(=O)N(C)CC1CC1 + [H],397
fluoro,CN(CC1CC1)C(=O)CF,CN(CC1CC1)C(=O)[CH]F + [H],397
tert-butyl,CN(CC1CC1)C(=O)CC(C)(C)C,CN(CC1CC1)C(=O)[CH]C(C)(C)C + [H],397
bromo,CN(CC1CC1)C(=O)CBr,CN(CC1CC1)C(=O)[CH]Br + [H],399
benzyl,CN(CC1CC1)C(=O)CCc1ccccc1,CN(CC1CC1)C(=O)[CH]Cc1ccccc1 + [H],401
fluoromethyl,CN(CC1CC1)C(=O)CCF,CN(CC1CC1)C(=O)[CH]CF + [H],403
hydroxymethyl,CN(CC1CC1)C(=O)CCO,CN(CC1CC1)C(=O)[CH]CO + [H],404
nitro,CN(CC1CC1)C(=O)C[N+](=O)[O-],CN(CC1CC1)C(=O)[CH][N+](=O)[O-] + [H],405
aminomethyl,CN(CC1CC1)C(=O)CCN,CN(CC1CC1)C(=O)[CH]CN + [H],406
H,CC(=O)N(C)CC1CC1,[CH2]C(=O)N(C)CC1CC1 + [H],413
trifluoromethyl,CN(CC1CC1)C(=O)CC(F)(F)F,CN(CC1CC1)C(=O)[CH]C(F)(F)F + [H],419
methylsulfonyl,CN(CC1CC1)C(=O)CS(C)(=O)=O,CN(CC1CC1)C(=O)[CH]S(C)(=O)=O + [H],423

substituent,molecule,product,bond dissociation enthalpy (kJ/mol)
carbamoyl,NC(=O)c1cccc(CCBr)c1,NC(=O)c1cc[c]c(CCBr)c1 + [H],471
acetyl,CC(=O)c1cccc(CCBr)c1,CC(=O)c1cc[c]c(CCBr)c1 + [H],471
H,BrCCc1ccccc1,BrCCc1[c]cccc1 + [H],472
methylsulfonyl,CS(=O)(=O)c1cccc(CCBr)c1,CS(=O)(=O)c1cc[c]c(CCBr)c1 + [H],472
formyl,O=Cc1cccc(CCBr)c1,O=Cc1cc[c]c(CCBr)c1 + [H],472
methoxycarbonyl,COC(=O)c1cccc(CCBr)c1,COC(=O)c1cc[c]c(CCBr)c1 + [H],472
aminomethyl,NCc1cccc(CCBr)c1,NCc1cc[c]c(CCBr)c1 + [H],472
hydroxymethyl,OCc1cccc(CCBr)c1,OCc1cc[c]c(CCBr)c1 + [H],472
carboxy,O=C(O)c1cccc(CCBr)c1,O=C(O)c1cc[c]c(CCBr)c1 + [H],472
cyano,N#Cc1cccc(CCBr)c1,N#Cc1cc[c]c(CCBr)c1 + [H],472
phenyl,BrCCc1cccc(-c2ccccc2)c1,BrCCc1[c]ccc(-c2ccccc2)c1 + [H],472
isopropyl,CC(C)c1cccc(CCBr)c1,CC(C)c1cc[c]c(CCBr)c1 + [H],473
ethyl,CCc1cccc(CCBr)c1,CCc1cc[c]c(CCBr)c1 + [H],473
benzyl,BrCCc1cccc(Cc2ccccc2)c1,BrCCc1[c]ccc(Cc2ccccc2)c1 + [H],473
methyl,Cc1cccc(CCBr)c1,Cc1cc[c]c(CCBr)c1 + [H],473
ethynyl,C#Cc1cccc(CCBr)c1,C#Cc1cc[c]c(CCBr)c1 + [H],473
tert-butyl,CC(C)(C)c1cccc(CCBr)c1,CC(C)(C)c1cc[c]c(CCBr)c1 + [H],473
vinyl,C=Cc1cccc(CCBr)c1,C=Cc1cc[c]c(CCBr)c1 + [H],473
cyclopropyl,BrCCc1cccc(C2CC2)c1,BrCCc1[c]ccc(C2CC2)c1 + [H],473
trifluoromethyl,FC(F)(F)c1cccc(CCBr)c1,FC(F)(F)c1cc[c]c(CCBr)c1 + [H],473
nitro,O=[N+]([O-])c1cccc(CCBr)c1,O=[N+]([O-])c1cc[c]c(CCBr)c1 + [H],474
bromo,BrCCc1cccc(Br)c1,BrCCc1[c]ccc(Br)c1 + [H],474
methylthio,CSc1cccc(CCBr)c1,CSc1cc[c]c(CCBr)c1 + [H],475
acetoxy,CC(=O)Oc1cccc(CCBr)c1,CC(=O)Oc1cc[c]c(CCBr)c1 + [H],475
chloro,Clc1cccc(CCBr)c1,Clc1cc[c]c(CCBr)c1 + [H],475
mercapto,Sc1cccc(CCBr)c1,Sc1cc[c]c(CCBr)c1 + [H],475
acetamido,CC(=O)Nc1cccc(CCBr)c1,CC(=O)Nc1cc[c]c(CCBr)c1 + [H],475
methoxy,COc1cccc(CCBr)c1,COc1cc[c]c(CCBr)c1 + [H],476
fluoro,Fc1cccc(CCBr)c1,Fc1cc[c]c(CCBr)c1 + [H],476
amino,Nc1cccc(CCBr)c1,Nc1cc[c]c(CCBr)c1 + [H],476
hydroxy,Oc1cccc(CCBr)c1,Oc1cc[c]c(CCBr)c1 + [H],476
dimethylamino,CN(C)c1cccc(CCBr)c1,CN(C)c1cc[c]c(CCBr)c1 + [H],476

substituent,molecule,product,bond dissociation enthalpy (kJ/mol)
dimethylphosphino,CP(C)c1cccc(CC(N)=O)c1,CP(C)c1[c]c(CC(N)=O)ccc1 + [H],466
dimethylamino,CN(C)c1cccc(CC(N)=O)c1,CN(C)c1[c]c(CC(N)=O)ccc1 + [H],466
vinyl,C=Cc1cccc(CC(N)=O)c1,C=Cc1[c]c(CC(N)=O)ccc1 + [H],470
aminomethyl,NCc1cccc(CC(N)=O)c1,NCc1[c]c(CC(N)=O)ccc1 + [H],472
H,NC(=O)Cc1ccccc1,NC(=O)Cc1[c]cccc1 + [H],472
methylsulfinyl,CS(=O)c1cccc(CC(N)=O)c1,CS(=O)c1[c]c(CC(N)=O)ccc1 + [H],472
2-furyl,NC(=O)Cc1cccc(-c2ccco2)c1,NC(=O)Cc1[c]c(-c2ccco2)ccc1 + [H],472
mercapto,NC(=O)Cc1cccc(S)c1,NC(=O)Cc1[c]c(S)ccc1 + [H],473
propynyl,CC#Cc1cccc(CC(N)=O)c1,CC#Cc1[c]c(CC(N)=O)ccc1 + [H],477
nitrosooxy,NC(=O)Cc1cccc(ON=O)c1,NC(=O)Cc1[c]c(ON=O)ccc1 + [H],477
fluoro,NC(=O)Cc1cccc(F)c1,NC(=O)Cc1[c]c(F)ccc1 + [H],483